Proton affinities of C#CCOC(=O)CCCO (computed, gas phase, 298.15 K, ±0.5 kcal/mol):

| ion formed | atom | proton affinity (kcal/mol) |
| --- | --- | --- |
| C#CCOC(=[OH+])CCCO | O | 214.3 |